## Calculated enthalpies of homolysis (gas phase, 298.15 K, ±3 kJ/mol)

### NC(=O)C1CCC(Oc2ccc3oc(S)nc3c2)CNC1

bond: radicals formed | enthalpy of homolysis (kJ/mol)
C-O: NC(=O)C1CC[CH]CNC1 + [O]c1ccc2oc(S)nc2c1 | 266.5
S-H: NC(=O)C1CCC(Oc2ccc3oc([S])nc3c2)CNC1 + [H] (hydrogen atom) | 341.4
C-C: N[C]=O + Sc1nc2cc(OC3CC[CH]CNC3)ccc2o1 | 349.3
C-H: NC(=O)[C]1CCC(Oc2ccc3oc(S)nc3c2)CNC1 + [H] (hydrogen atom) | 375.3
C-H: NC(=O)C1CCC(Oc2ccc3oc(S)nc3c2)[CH]NC1 + [H] (hydrogen atom) | 390.1
C-H: NC(=O)C1CC[C](Oc2ccc3oc(S)nc3c2)CNC1 + [H] (hydrogen atom) | 391.8
C-S: NC(=O)C1CCC(Oc2ccc3o[c]nc3c2)CNC1 + [SH] (sulfanyl radical) | 392.1
N-H: NC(=O)C1CCC(Oc2ccc3oc(S)nc3c2)C[N]C1 + [H] (hydrogen atom) | 393.8
C-H: NC(=O)C1[CH]NCC(Oc2ccc3oc(S)nc3c2)CC1 + [H] (hydrogen atom) | 394.2
C-H: NC(=O)C1[CH]CC(Oc2ccc3oc(S)nc3c2)CNC1 + [H] (hydrogen atom) | 403.9
C-H: NC(=O)C1C[CH]C(Oc2ccc3oc(S)nc3c2)CNC1 + [H] (hydrogen atom) | 409.1
C-O: NC(=O)C1CCC([O])CNC1 + Sc1nc2c[c]ccc2o1 | 413.3
C-N: [NH2] (amino radical) + O=[C]C1CCC(Oc2ccc3oc(S)nc3c2)CNC1 | 414.7
N-H: [NH]C(=O)C1CCC(Oc2ccc3oc(S)nc3c2)CNC1 + [H] (hydrogen atom) | 467.6
C-H: NC(=O)C1CCC(Oc2[c]cc3oc(S)nc3c2)CNC1 + [H] (hydrogen atom) | 470.2
C-H: NC(=O)C1CCC(Oc2c[c]c3oc(S)nc3c2)CNC1 + [H] (hydrogen atom) | 480.6
C-H: NC(=O)C1CCC(Oc2[c]c3nc(S)oc3cc2)CNC1 + [H] (hydrogen atom) | 482.5

### NC(=O)C1CCC1NO

N-O: [NH]C1CCC1C(N)=O + [OH] (hydroxyl radical) | 266.9
O-H: NC(=O)C1CCC1N[O] + [H] (hydrogen atom) | 313.1
C-N: NC(=O)C1[CH]CC1 + [NH]O | 316.8
N-H: NC(=O)C1CCC1[N]O + [H] (hydrogen atom) | 342.8
C-C: N[C]=O + ONC1[CH]CC1 | 383.8
C-H: NC(=O)[C]1CCC1NO + [H] (hydrogen atom) | 397.8
C-H: NC(=O)C1CC[C]1NO + [H] (hydrogen atom) | 400.3
C-N: [NH2] (amino radical) + O=[C]C1CCC1NO | 419.4
C-H: NC(=O)C1C[CH]C1NO + [H] (hydrogen atom) | 421.5
C-H: NC(=O)C1[CH]CC1NO + [H] (hydrogen atom) | 425.1
N-H: [NH]C(=O)C1CCC1NO + [H] (hydrogen atom) | 475.6

### NC(=O)C1CCC2CCCNC2C1

C-C: N[C]=O + [CH]1CCC2CCCNC2C1 | 358.2
C-H: NC(=O)[C]1CCC2CCCNC2C1 + [H] (hydrogen atom) | 382.3
C-H: NC(=O)C1CCC2CC[CH]NC2C1 + [H] (hydrogen atom) | 383.0
C-H: NC(=O)C1CCC2CCCN[C]2C1 + [H] (hydrogen atom) | 383.2
N-H: NC(=O)C1CCC2CCC[N]C2C1 + [H] (hydrogen atom) | 396.3
C-N: [NH2] (amino radical) + O=[C]C1CCC2CCCNC2C1 | 408.0
C-H: NC(=O)C1[CH]CC2CCCNC2C1 + [H] (hydrogen atom) | 410.1
C-H: NC(=O)C1C[CH]C2CCCNC2C1 + [H] (hydrogen atom) | 413.0
C-H: NC(=O)C1[CH]C2NCCCC2CC1 + [H] (hydrogen atom) | 413.8
C-H: NC(=O)C1CCC2[CH]CCNC2C1 + [H] (hydrogen atom) | 414.2
C-H: NC(=O)C1CC[C]2CCCNC2C1 + [H] (hydrogen atom) | 415.2
C-H: NC(=O)C1CCC2C[CH]CNC2C1 + [H] (hydrogen atom) | 416.4
N-H: [NH]C(=O)C1CCC2CCCNC2C1 + [H] (hydrogen atom) | 466.6

### NC(=O)C1CCCC(Cl)(C(N)=O)CC1C(=O)Cc1nncnc1Br

C-Br: NC(=O)C1CCCC(Cl)(C(N)=O)CC1C(=O)Cc1[c]ncnn1 + [Br] (bromine atom) | 321.9
C-C: NC(=O)C1CCCC(Cl)(C(N)=O)CC1[C]=O + [CH2]c1nncnc1Br | 323.6
C-Cl: NC(=O)[C]1CCCC(C(N)=O)C(C(=O)Cc2nncnc2Br)C1 + [Cl] (chlorine atom) | 326.3
C-C: NC(=O)C1CCC[C](Cl)CC1C(=O)Cc1nncnc1Br + N[C]=O | 351.6
C-C: NC(=O)C1[CH]CC(Cl)(C(N)=O)CCC1 + O=[C]Cc1nncnc1Br | 363.3
C-C: N[C]=O + NC(=O)C1(Cl)CCC[CH]C(C(=O)Cc2nncnc2Br)C1 | 363.5
C-H: NC(=O)C1CCCC(Cl)(C(N)=O)C[C]1C(=O)Cc1nncnc1Br + [H] (hydrogen atom) | 373.6
C-H: NC(=O)[C]1CCCC(Cl)(C(N)=O)CC1C(=O)Cc1nncnc1Br + [H] (hydrogen atom) | 387.6
C-H: NC(=O)C1CCCC(Cl)(C(N)=O)CC1C(=O)[CH]c1nncnc1Br + [H] (hydrogen atom) | 393.3
C-H: NC(=O)C1CCCC(Cl)(C(N)=O)[CH]C1C(=O)Cc1nncnc1Br + [H] (hydrogen atom) | 402.5
C-H: NC(=O)C1[CH]CCC(Cl)(C(N)=O)CC1C(=O)Cc1nncnc1Br + [H] (hydrogen atom) | 404.9
C-H: NC(=O)C1CC[CH]C(Cl)(C(N)=O)CC1C(=O)Cc1nncnc1Br + [H] (hydrogen atom) | 407.8
C-C: [CH2]C(=O)C1CC(Cl)(C(N)=O)CCCC1C(N)=O + Brc1[c]nncn1 | 415.9
C-H: NC(=O)C1C[CH]CC(Cl)(C(N)=O)CC1C(=O)Cc1nncnc1Br + [H] (hydrogen atom) | 417.5
C-N: [NH2] (amino radical) + NC(=O)C1(Cl)CCCC([C]=O)C(C(=O)Cc2nncnc2Br)C1 | 423.4
C-N: NC(=O)C1CCCC(Cl)([C]=O)CC1C(=O)Cc1nncnc1Br + [NH2] (amino radical) | 435.5
C-H: NC(=O)C1CCCC(Cl)(C(N)=O)CC1C(=O)Cc1nn[c]nc1Br + [H] (hydrogen atom) | 472.1
N-H: [NH]C(=O)C1CCCC(Cl)(C(N)=O)CC1C(=O)Cc1nncnc1Br + [H] (hydrogen atom) | 472.6
N-H: [NH]C(=O)C1(Cl)CCCC(C(N)=O)C(C(=O)Cc2nncnc2Br)C1 + [H] (hydrogen atom) | 485.5